## Acidities, calculated (gas phase, 298.15 K, ±0.5 kcal/mol)

### CC(=O)C1CCC=C1S

ion formed	atom	deprotonation enthalpy (kcal/mol)
CC(=O)C1CCC=C1[S-]	S	336.4

### CC(=O)CC1=CCCC1

ion formed	atom	deprotonation enthalpy (kcal/mol)
CC(=O)[CH-]C1=CCCC1	C	354.7
[CH2-]C(=O)CC1=CCCC1	C	365.3

### CC(=O)CC1C=CCC1

ion formed	atom	deprotonation enthalpy (kcal/mol)
CC(=O)[CH-]C1C=CCC1	C	364.3
[CH2-]C(=O)CC1C=CCC1	C	365.7

### CC(=O)NC1C=CCC1

ion formed	atom	deprotonation enthalpy (kcal/mol)
CC(=O)[N-]C1C=CCC1	N	358.6
[CH2-]C(=O)NC1C=CCC1	C	376.6